Proton affinity by substituent, computed (gas phase, 298.15 K, ±2 kJ/mol)

{"substituent": "chloro", "molecule": "COC(=O)CNC(=O)C(N)Cl", "product": "COC(=O)CNC(=O)C([NH3+])Cl", "proton_affinity_kj_per_mol": 891}
{"substituent": "fluoro", "molecule": "COC(=O)CNC(=O)C(N)F", "product": "COC(=O)CNC(=O)C([NH3+])F", "proton_affinity_kj_per_mol": 892}
{"substituent": "methylsulfonyl", "molecule": "COC(=O)CNC(=O)C(N)S(C)(=O)=O", "product": "COC(=O)CNC(=O)C([NH3+])S(C)(=O)=O", "proton_affinity_kj_per_mol": 892}
{"substituent": "hydroxy", "molecule": "COC(=O)CNC(=O)C(N)O", "product": "COC(=O)CNC(=O)C([NH3+])O", "proton_affinity_kj_per_mol": 911}
{"substituent": "carboxy", "molecule": "COC(=O)CNC(=O)C(N)C(=O)O", "product": "COC(=O)CNC(=O)C([NH3+])C(=O)O", "proton_affinity_kj_per_mol": 918}
{"substituent": "mercapto", "molecule": "COC(=O)CNC(=O)C(N)S", "product": "COC(=O)CNC(=O)C([NH3+])S", "proton_affinity_kj_per_mol": 925}
{"substituent": "H", "molecule": "COC(=O)CNC(=O)CN", "product": "COC(=O)CNC(=O)C[NH3+]", "proton_affinity_kj_per_mol": 929}
{"substituent": "acetyl", "molecule": "COC(=O)CNC(=O)C(N)C(C)=O", "product": "COC(=O)CNC(=O)C([NH3+])C(C)=O", "proton_affinity_kj_per_mol": 933}
{"substituent": "acetamido", "molecule": "COC(=O)CNC(=O)C(N)NC(C)=O", "product": "COC(=O)CNC(=O)C([NH3+])NC(C)=O", "proton_affinity_kj_per_mol": 935}
{"substituent": "methoxycarbonyl", "molecule": "COC(=O)CNC(=O)C(N)C(=O)OC", "product": "COC(=O)CNC(=O)C([NH3+])C(=O)OC", "proton_affinity_kj_per_mol": 936}
{"substituent": "vinyl", "molecule": "C=CC(N)C(=O)NCC(=O)OC", "product": "C=CC([NH3+])C(=O)NCC(=O)OC", "proton_affinity_kj_per_mol": 944}
{"substituent": "benzyl", "molecule": "COC(=O)CNC(=O)C(N)Cc1ccccc1", "product": "COC(=O)CNC(=O)C([NH3+])Cc1ccccc1", "proton_affinity_kj_per_mol": 950}